**Computed proton affinities (gas phase, 298.15 K, ±2 kJ/mol)**

**CS(=O)N(O)C(=O)O**

| ion formed | atom | proton affinity (kJ/mol) |
| --- | --- | --- |
| CS(=[OH+])N(O)C(=O)O | O | 845.8 |
| CS(=O)N(O)C(O)=[OH+] | O | 828.2 |

**CS(=O)NC(=O)O**

| ion formed | atom | proton affinity (kJ/mol) |
| --- | --- | --- |
| CS(=[OH+])NC(=O)O | O | 859.2 |
| CS(=O)NC(O)=[OH+] | O | 846.5 |

**Cc1ccc(N(C=O)C(=O)O)cc1**

| ion formed | atom | proton affinity (kJ/mol) |
| --- | --- | --- |
| Cc1ccc(N(C=[OH+])C(=O)O)cc1 | O | 857.8 |
| Cc1ccc(N(C=O)C(O)=[OH+])cc1 | O | 852.3 |

**Cc1ccc(NC(=O)O)cc1**

| ion formed | atom | proton affinity (kJ/mol) |
| --- | --- | --- |
| Cc1ccc(NC(O)=[OH+])cc1 | O | 862.9 |

**N#CCN(C(=O)O)C1CCC1**

| ion formed | atom | proton affinity (kJ/mol) |
| --- | --- | --- |
| N#CCN(C(O)=[OH+])C1CCC1 | O | 837.7 |

**N#CCN(C(=O)O)c1ccc(Cl)cc1**

| ion formed | atom | proton affinity (kJ/mol) |
| --- | --- | --- |
| N#CCN(C(O)=[OH+])c1ccc(Cl)cc1 | O | 834.8 |
| N#CCN(C(=O)[OH2+])c1ccc(Cl)cc1 | O | 713.0 |

**N#CCN(C(=O)O)c1cccs1**

| ion formed | atom | proton affinity (kJ/mol) |
| --- | --- | --- |
| N#CCN(C(O)=[OH+])c1cccs1 | O | 833.1 |
| [NH+]#CCN(C(=O)O)c1cccs1 | N | 774.8 |
| N#CCN(C(=O)[OH2+])c1cccs1 | O | 712.7 |

**N#CCN(CC#N)C(=O)O**

| ion formed | atom | proton affinity (kJ/mol) |
| --- | --- | --- |
| N#CCN(CC#[NH+])C(=O)O | N | 781.3 |
| N#CCN(CC#N)C(O)=[OH+] | O | 776.0 |
| N#CCN(CC#N)C(=O)[OH2+] | O | 667.2 |

**N#CCNC(=O)O**

| ion formed | atom | proton affinity (kJ/mol) |
| --- | --- | --- |
| N#CCNC(O)=[OH+] | O | 800.3 |
| [NH+]#CCNC(=O)O | N | 786.8 |
| N#CCNC(=O)[OH2+] | O | 686.5 |

**N#CN(C(=O)O)c1ccc(Cl)cc1**

| ion formed | atom | proton affinity (kJ/mol) |
| --- | --- | --- |
| [NH+]#CN(C(=O)O)c1ccc(Cl)cc1 | N | 806.7 |
| N#CN(C(O)=[OH+])c1ccc(Cl)cc1 | O | 781.4 |
| N#CN(C(=O)[OH2+])c1ccc(Cl)cc1 | O | 664.3 |

**N#CN([SiH3])C(=O)O**

| ion formed | atom | proton affinity (kJ/mol) |
| --- | --- | --- |
| [NH+]#CN([SiH3])C(=O)O | N | 807.8 |
| N#CN([SiH3])C(O)=[OH+] | O | 772.1 |
| N#CN([SiH3])C(=O)[OH2+] | O | 660.8 |

**N#CNC(=O)O**

| ion formed | atom | proton affinity (kJ/mol) |
| --- | --- | --- |
| [NH+]#CNC(=O)O | N | 781.5 |
| N#CNC(O)=[OH+] | O | 746.6 |
| N#CNC(=O)[OH2+] | O | 631.4 |